# Effects of one substituent, calculated (isolated molecules, 298.15 K, ±2 kJ/mol)

## Bond dissociation enthalpy

substituent	molecule	product	bond dissociation enthalpy (kJ/mol)
hydroxymethyl	O=C(OCCO)OCOc1ccccc1	[O]C(=O)OCOc1ccccc1 + [CH2]CO	377.6
acetyl	CC(=O)COC(=O)OCOc1ccccc1	[CH2]C(C)=O + [O]C(=O)OCOc1ccccc1	346.5
bromo	O=C(OCBr)OCOc1ccccc1	[O]C(=O)OCOc1ccccc1 + [CH2]Br	365.4
ethyl	CCCOC(=O)OCOc1ccccc1	[CH2]CC + [O]C(=O)OCOc1ccccc1	378.9
H	COC(=O)OCOc1ccccc1	[CH3] + [O]C(=O)OCOc1ccccc1	370.9
methylthio	CSCOC(=O)OCOc1ccccc1	[CH2]SC + [O]C(=O)OCOc1ccccc1	339.9

substituent	molecule	product	bond dissociation enthalpy (kJ/mol)
amino	CC(CN)CCO	C[CH]CCO + [CH2]N	349.1
tert-butyl	CC(CCO)CC(C)(C)C	C[CH]CCO + [CH2]C(C)(C)C	357.7
fluoro	CC(CF)CCO	C[CH]CCO + [CH2]F	379.4
dimethylamino	CC(CCO)CN(C)C	C[CH]CCO + [CH2]N(C)C	346.6
carboxy	CC(CCO)CC(=O)O	C[CH]CCO + [CH2]C(=O)O	355.6
nitro	CC(CCO)C[N+](=O)[O-]	C[CH]CCO + [CH2][N+](=O)[O-]	375.8
vinyl	C=CCC(C)CCO	[CH2]C=C + C[CH]CCO	305.2
aminomethyl	CC(CCN)CCO	C[CH]CCO + [CH2]CN	372.1
hydroxymethyl	CC(CCO)CCO	C[CH]CCO + [CH2]CO	367.0
carbamoyl	CC(CCO)CC(N)=O	C[CH]CCO + [CH2]C(N)=O	368.0
methyl	CCC(C)CCO	[CH2]C + C[CH]CCO	359.7
cyano	CC(CC#N)CCO	C[CH]CCO + [CH2]C#N	347.7
ethyl	CCCC(C)CCO	[CH2]CC + C[CH]CCO	361.3
ethynyl	C#CCC(C)CCO	C#C[CH2] + C[CH]CCO	325.4
methylthio	CSCC(C)CCO	[CH2]SC + C[CH]CCO	339.2
methoxy	COCC(C)CCO	[CH2]OC + C[CH]CCO	363.2
chloro	CC(CCl)CCO	C[CH]CCO + [CH2]Cl	367.7
acetoxy	CC(=O)OCC(C)CCO	[CH2]OC(C)=O + C[CH]CCO	374.1
benzyl	CC(CCO)CCc1ccccc1	C[CH]CCO + [CH2]Cc1ccccc1	368.1
bromo	CC(CBr)CCO	C[CH]CCO + [CH2]Br	371.9
trifluoromethyl	CC(CCO)CC(F)(F)F	C[CH]CCO + [CH2]C(F)(F)F	376.9
formyl	CC(CC=O)CCO	C[CH]CCO + [CH2]C=O	347.3
mercapto	CC(CS)CCO	C[CH]CCO + [CH2]S	342.0
acetamido	CC(=O)NCC(C)CCO	[CH2]NC(C)=O + C[CH]CCO	356.7
H	CC(C)CCO	[CH3] + C[CH]CCO	366.7
hydroxy	CC(CO)CCO	C[CH]CCO + [CH2]O	361.2
methylsulfonyl	CC(CCO)CS(C)(=O)=O	C[CH]CCO + [CH2]S(C)(=O)=O	390.6
isopropyl	CC(C)CC(C)CCO	[CH2]C(C)C + C[CH]CCO	362.2
methoxycarbonyl	COC(=O)CC(C)CCO	[CH2]C(=O)OC + C[CH]CCO	363.5
phenyl	CC(CCO)Cc1ccccc1	C[CH]CCO + [CH2]c1ccccc1	317.0
acetyl	CC(=O)CC(C)CCO	[CH2]C(C)=O + C[CH]CCO	354.7
cyclopropyl	CC(CCO)CC1CC1	C[CH]CCO + [CH2]C1CC1	352.0

## Proton affinity

substituent	molecule	product	proton affinity (kJ/mol)
vinyl	C=CCC(=O)NCC(F)(F)F	C=CCC(=[OH+])NCC(F)(F)F	870.2
trifluoromethyl	O=C(CC(F)(F)F)NCC(F)(F)F	[OH+]=C(CC(F)(F)F)NCC(F)(F)F	823.1
benzyl	O=C(CCc1ccccc1)NCC(F)(F)F	[OH+]=C(CCc1ccccc1)NCC(F)(F)F	891.1
dimethoxyphosphoryloxy	COP(=O)(OC)OCC(=O)NCC(F)(F)F	COP(=O)(OC)OCC(=[OH+])NCC(F)(F)F	913.1
methylperoxy	COOCC(=O)NCC(F)(F)F	COOCC(=[OH+])NCC(F)(F)F	866.5
fluoro	O=C(CF)NCC(F)(F)F	[OH+]=C(CF)NCC(F)(F)F	820.5
isopropyl	CC(C)CC(=O)NCC(F)(F)F	CC(C)CC(=[OH+])NCC(F)(F)F	872.8
methoxycarbonyl	COC(=O)CC(=O)NCC(F)(F)F	COC(=O)CC(=[OH+])NCC(F)(F)F	885.2
methylsulfonyl	CS(=O)(=O)CC(=O)NCC(F)(F)F	CS(=O)(=O)CC(=[OH+])NCC(F)(F)F	845.6
propynyl	CC#CCC(=O)NCC(F)(F)F	CC#CCC(=[OH+])NCC(F)(F)F	868.5
bromo	O=C(CBr)NCC(F)(F)F	[OH+]=C(CBr)NCC(F)(F)F	833.8
formyl	O=CCC(=O)NCC(F)(F)F	O=CCC(=[OH+])NCC(F)(F)F	862.8
methoxy	COCC(=O)NCC(F)(F)F	COCC(=[OH+])NCC(F)(F)F	864.9
ethynyl	C#CCC(=O)NCC(F)(F)F	C#CCC(=[OH+])NCC(F)(F)F	850.7
nitro	O=C(C[N+](=O)[O-])NCC(F)(F)F	O=[N+]([O-])CC(=[OH+])NCC(F)(F)F	816.0
phosphono	O=C(CP(=O)(O)O)NCC(F)(F)F	O=P(O)(O)CC(=[OH+])NCC(F)(F)F	881.7
ethyl	CCCC(=O)NCC(F)(F)F	CCCC(=[OH+])NCC(F)(F)F	868.7
methylsulfonyloxy	CS(=O)(=O)OCC(=O)NCC(F)(F)F	CS(=O)(=O)OCC(=[OH+])NCC(F)(F)F	864.2
propargyl	C#CCCC(=O)NCC(F)(F)F	C#CCCC(=[OH+])NCC(F)(F)F	880.8
amino	NCC(=O)NCC(F)(F)F	NCC(=[OH+])NCC(F)(F)F	888.4
acetoxy	CC(=O)OCC(=O)NCC(F)(F)F	CC(=O)OCC(=[OH+])NCC(F)(F)F	873.3
methylthio	CSCC(=O)NCC(F)(F)F	CSCC(=[OH+])NCC(F)(F)F	867.4
acetyl	CC(=O)CC(=O)NCC(F)(F)F	CC(=O)CC(=[OH+])NCC(F)(F)F	883.2
hydroxymethyl	O=C(CCO)NCC(F)(F)F	OCCC(=[OH+])NCC(F)(F)F	891.4
cyclopropyl	O=C(CC1CC1)NCC(F)(F)F	[OH+]=C(CC1CC1)NCC(F)(F)F	880.9
methyl	CCC(=O)NCC(F)(F)F	CCC(=[OH+])NCC(F)(F)F	862.8
mercapto	O=C(CS)NCC(F)(F)F	[OH+]=C(CS)NCC(F)(F)F	850.2
phenyl	O=C(Cc1ccccc1)NCC(F)(F)F	[OH+]=C(Cc1ccccc1)NCC(F)(F)F	879.9
hydroxy	O=C(CO)NCC(F)(F)F	OCC(=[OH+])NCC(F)(F)F	856.4
H	CC(=O)NCC(F)(F)F	CC(=[OH+])NCC(F)(F)F	855.7
2-thienyl	O=C(Cc1cccs1)NCC(F)(F)F	[OH+]=C(Cc1cccs1)NCC(F)(F)F	873.5
tert-butyl	CC(C)(C)CC(=O)NCC(F)(F)F	CC(C)(C)CC(=[OH+])NCC(F)(F)F	878.4
carbamoyl	NC(=O)CC(=O)NCC(F)(F)F	NC(=O)CC(=[OH+])NCC(F)(F)F	897.3
chloro	O=C(CCl)NCC(F)(F)F	[OH+]=C(CCl)NCC(F)(F)F	829.4
carboxy	O=C(O)CC(=O)NCC(F)(F)F	O=C(O)CC(=[OH+])NCC(F)(F)F	870.0
dimethylamino	CN(C)CC(=O)NCC(F)(F)F	CN(C)CC(=[OH+])NCC(F)(F)F	876.1
cyano	N#CCC(=O)NCC(F)(F)F	N#CCC(=[OH+])NCC(F)(F)F	803.8